Computed electron affinities of radicals (isolated molecules, 298.15 K, ±0.02 eV):

| radical | anion | electron affinity (eV) |
| --- | --- | --- |
| CC1CCN([O])C(=O)C1 | CC1CCN([O-])C(=O)C1 | 1.508 |
| CC1[CH]C(=O)N(O)CC1 | CC1[CH-]C(=O)N(O)CC1 | 1.845 |